Computed conformers (gas phase, atoms numbered as in the SMILES, hydrogens last, ±0.004 eV):

CC[C@H]1C[C@@]2(F)C(C#N)(C#N)CS[C@]12/C=N/O

{"conformer": "1", "shape": "C1-C2-C3-C4 -168°; S13-C14-C15-N16 -7°; C15-N16-O17-H29 -179°", "relative_energy_ev": 0.000}
{"conformer": "2", "shape": "C1-C2-C3-C4 -173°; S13-C14-C15-N16 115°; C15-N16-O17-H29 177°", "relative_energy_ev": 0.028}
{"conformer": "3", "shape": "C1-C2-C3-C4 70°; S13-C14-C15-N16 -5°; C15-N16-O17-H29 -179°", "relative_energy_ev": 0.033}

CO/C(CN)=N\CCl

{"conformer": "1", "shape": "C1-O2-C3-C4 -3°; O2-C3-C4-N5 179°; C3-C4-N5-H14 -59°; C3-N6-C7-Cl8 -78°", "relative_energy_ev": 0.000}
{"conformer": "2", "shape": "C1-O2-C3-C4 0°; O2-C3-C4-N5 180°; C3-C4-N5-H14 56°; C3-N6-C7-Cl8 -179°", "relative_energy_ev": 0.017}
{"conformer": "3", "shape": "C1-O2-C3-C4 -5°; O2-C3-C4-N5 -73°; C3-C4-N5-H14 -65°; C3-N6-C7-Cl8 177°", "relative_energy_ev": 0.039}
{"conformer": "4", "shape": "C1-O2-C3-C4 1°; O2-C3-C4-N5 -168°; C3-C4-N5-H14 -145°; C3-N6-C7-Cl8 -79°", "relative_energy_ev": 0.041}

CC(C)(C)c1cccnc1CCO

{"conformer": "1", "shape": "C1-C2-C5-C6 8°; N9-C10-C11-C12 29°; C10-C11-C12-O13 -72°; C11-C12-O13-H30 57°; hydrogen bond O13-H···N9 2.00 Å", "relative_energy_ev": 0.000}
{"conformer": "2", "shape": "C1-C2-C5-C6 -117°; N9-C10-C11-C12 -58°; C10-C11-C12-O13 71°; C11-C12-O13-H30 -40°; hydrogen bond O13-H···N9 1.97 Å", "relative_energy_ev": 0.006}
{"conformer": "3", "shape": "C1-C2-C5-C6 -11°; N9-C10-C11-C12 -10°; C10-C11-C12-O13 -60°; C11-C12-O13-H30 69°; hydrogen bond O13-H···N9 2.14 Å", "relative_energy_ev": 0.041}
{"conformer": "4", "shape": "C1-C2-C5-C6 -118°; N9-C10-C11-C12 -57°; C10-C11-C12-O13 -68°; C11-C12-O13-H30 168°", "relative_energy_ev": 0.118}
{"conformer": "5", "shape": "C1-C2-C5-C6 -114°; N9-C10-C11-C12 -71°; C10-C11-C12-O13 -178°; C11-C12-O13-H30 -175°", "relative_energy_ev": 0.119}

C=C[C@H]1CNC[C@H]1CCCN1CCCN1

{"conformer": "1", "shape": "C1-C2-C3-C4 124°; C6-C7-C8-C9 -173°; C7-C8-C9-C10 -176°; C8-C9-C10-N11 -177°; C9-C10-N11-C12 176°", "relative_energy_ev": 0.000}
{"conformer": "2", "shape": "C1-C2-C3-C4 -9°; C6-C7-C8-C9 -163°; C7-C8-C9-C10 -73°; C8-C9-C10-N11 -59°; C9-C10-N11-C12 -69°", "relative_energy_ev": 0.042}
{"conformer": "3", "shape": "C1-C2-C3-C4 2°; C6-C7-C8-C9 -60°; C7-C8-C9-C10 -64°; C8-C9-C10-N11 -180°; C9-C10-N11-C12 68°", "relative_energy_ev": 0.083}
{"conformer": "4", "shape": "C1-C2-C3-C4 10°; C6-C7-C8-C9 61°; C7-C8-C9-C10 -173°; C8-C9-C10-N11 -60°; C9-C10-N11-C12 175°", "relative_energy_ev": 0.096}
{"conformer": "5", "shape": "C1-C2-C3-C4 8°; C6-C7-C8-C9 -99°; C7-C8-C9-C10 65°; C8-C9-C10-N11 -72°; C9-C10-N11-C12 175°", "relative_energy_ev": 0.107}